Relaxed molecules, calculated positions (Å). Atoms in the order of the SMILES, hydrogens last

# CC/C=C/c1cccc(C(C)(C)C)c1

atom x y z
C1 -4.868 -1.309 0.377
C2 -3.948 -1.139 1.585
C3 -2.565 -0.740 1.182
C4 -1.469 -1.465 1.431
C5 -0.090 -1.135 1.050
C6 0.957 -1.875 1.595
C7 2.275 -1.576 1.263
C8 2.556 -0.542 0.384
C9 1.525 0.214 -0.191
C10 1.870 1.340 -1.160
C11 0.627 2.028 -1.715
C12 2.716 2.390 -0.430
C13 2.671 0.776 -2.338
C14 0.216 -0.100 0.154
H15 -5.883 -1.553 0.688
H16 -4.506 -2.105 -0.272
H17 -4.907 -0.391 -0.210
H18 -4.367 -0.375 2.245
H19 -3.906 -2.067 2.158
H20 -2.478 0.199 0.643
H21 -1.585 -2.390 1.989
H22 0.739 -2.682 2.282
H23 3.083 -2.152 1.693
H24 3.588 -0.327 0.138
H25 -0.005 1.331 -2.266
H26 0.031 2.486 -0.925
H27 0.930 2.818 -2.404
H28 2.161 2.814 0.408
H29 3.639 1.961 -0.041
H30 2.979 3.200 -1.112
H31 3.596 0.306 -2.007
H32 2.931 1.577 -3.031
H33 2.088 0.029 -2.877
H34 -0.599 0.456 -0.286

# C=CC(=O)/C=C/[C@H](O)C1CCC1

atom x y z
C1 -1.557 -3.875 -2.139
C2 -1.639 -2.768 -2.882
C3 -1.068 -1.447 -2.524
O4 -1.295 -0.491 -3.248
C5 -0.239 -1.319 -1.300
C6 0.205 -0.121 -0.917
C7 1.024 0.132 0.301
O8 1.312 -1.104 0.934
C9 0.306 1.079 1.245
C10 1.086 1.612 2.471
C11 0.387 2.972 2.257
C12 0.092 2.543 0.803
H13 -2.020 -4.794 -2.467
H14 -1.042 -3.899 -1.190
H15 -2.172 -2.770 -3.823
H16 0.010 -2.194 -0.720
H17 -0.053 0.746 -1.517
H18 1.960 0.616 -0.015
H19 1.776 -0.910 1.751
H20 -0.636 0.624 1.556
H21 0.948 1.109 3.427
H22 2.153 1.681 2.249
H23 0.975 3.873 2.412
H24 -0.529 3.039 2.841
H25 0.888 2.863 0.129
H26 -0.869 2.808 0.371

# C[C@H](CC1CCC1)OC(=O)CB(O)O

atom x y z
C1 -1.755 0.416 -1.197
C2 -0.521 0.071 -0.393
C3 0.776 0.176 -1.170
C4 1.089 1.593 -1.601
C5 2.503 1.907 -2.138
C6 2.423 3.270 -1.417
C7 1.323 2.670 -0.515
O8 -0.605 -1.314 0.033
C9 -1.328 -1.567 1.125
O10 -1.896 -0.701 1.762
C11 -1.363 -3.023 1.473
B12 -1.380 -3.301 3.035
O13 -0.997 -4.537 3.456
O14 -1.785 -2.373 3.934
H15 -2.651 0.262 -0.601
H16 -1.807 -0.204 -2.092
H17 -1.727 1.461 -1.500
H18 -0.477 0.688 0.506
H19 1.586 -0.188 -0.532
H20 0.727 -0.486 -2.037
H21 0.348 1.955 -2.316
H22 3.241 1.258 -1.666
H23 2.657 1.899 -3.215
H24 2.018 4.040 -2.072
H25 3.324 3.648 -0.939
H26 1.756 2.218 0.380
H27 0.488 3.304 -0.223
H28 -0.571 -3.560 0.959
H29 -2.308 -3.410 1.076
H30 -1.074 -4.620 4.408
H31 -2.016 -1.552 3.474

# C#C/C=C\O[C@H](C=C)[N+](=O)[O-]

atom x y z
C1 0.873 1.723 2.435
C2 -0.149 1.150 2.141
C3 -1.371 0.482 1.860
C4 -1.693 -0.284 0.808
O5 -0.988 -0.619 -0.305
C6 0.248 -0.057 -0.544
C7 0.629 -0.219 -1.982
C8 -0.190 -0.715 -2.903
N9 1.328 -0.756 0.295
O10 1.016 -1.724 0.953
O11 2.438 -0.256 0.213
H12 1.786 2.207 2.680
H13 -2.152 0.577 2.600
H14 -2.664 -0.753 0.767
H15 0.311 0.980 -0.216
H16 1.631 0.106 -2.221
H17 0.135 -0.802 -3.928
H18 -1.189 -1.038 -2.652